Calculated positions (Å), relaxed molecules. Atoms in no particular order

22
C6H9F3NO2P
H 1.578 1.213 2.113
H 1.938 -2.037 1.505
C -0.934 -0.126 -2.715
H 2.286 0.161 3.361
N -0.543 0.599 -1.750
H -1.522 0.907 2.495
F -1.533 0.429 -4.889
C -0.473 0.224 -4.100
C -0.732 0.875 0.540
H -1.976 -0.530 1.556
C 1.361 0.595 2.983
C -1.172 0.170 1.775
H 0.937 1.220 3.768
H -1.583 -0.988 -2.608
O -0.143 1.909 0.464
F 0.292 1.299 -4.142
C 1.064 -1.494 1.145
O -1.069 0.093 -0.560
H 0.412 -2.203 0.638
F 0.212 -0.803 -4.618
P 0.207 -0.778 2.604
H 1.396 -0.736 0.433

Bonds of each atom but hydrogen, with their lengths:
C3: N5 1.269, C8 1.501, H14 1.084
N5: C3 1.269, O18 1.396
F7: C8 1.337
C8: C3 1.501, F7 1.337, F16 1.320, F20 1.339
C9: C12 1.489, O15 1.192, O18 1.391
C11: H1 1.089, H4 1.089, H13 1.089, P21 1.833
C12: H6 1.088, C9 1.489, H10 1.088, P21 1.868
O15: C9 1.192
F16: C8 1.320
C17: H2 1.090, H19 1.089, P21 1.837, H22 1.092
O18: N5 1.396, C9 1.391
F20: C8 1.339
P21: C11 1.833, C12 1.868, C17 1.837

Double bonds: C3=N5, C9=O15

SMILES: CP(C)CC(=O)O/N=C/C(F)(F)F

Atoms in the order of the SMILES: C17, P21, C11, C12, C9, O15, O18, N5, C3, C8, F20, F16, F7

---

19
C6H10NOP
N -0.668 2.727 -1.887
C -0.351 1.624 -1.741
O -0.242 -2.532 -1.521
C -0.949 -1.940 -0.741
H 1.069 0.163 -1.286
C -0.104 1.534 1.419
P -0.414 -0.270 1.317
H 1.333 -1.947 1.063
H -1.891 -0.073 -0.547
C 0.014 0.223 -1.547
H 0.219 1.752 2.436
C 1.314 -0.884 1.300
H 1.958 -0.352 0.600
H -1.023 2.085 1.230
H 1.722 -0.757 2.303
H -1.693 -2.475 -0.128
H -0.093 -0.297 -2.499
H 0.663 1.878 0.727
C -0.867 -0.458 -0.494

Bonds of each atom but hydrogen, with their lengths:
N1: C2 1.157
C2: N1 1.157, C10 1.461
O3: C4 1.208
C4: O3 1.208, H16 1.103, C19 1.505
C6: P7 1.833, H11 1.089, H14 1.088, H18 1.089
P7: C6 1.833, C12 1.834, C19 1.876
C10: C2 1.461, H5 1.088, H17 1.090, C19 1.533
C12: P7 1.834, H8 1.089, H13 1.090, H15 1.090
C19: C4 1.505, P7 1.876, H9 1.095, C10 1.533

Double bond: O3=C4
Triple bond: N1#C2

SMILES: CP(C)[C@H](C=O)CC#N

Atoms in the order of the SMILES: C6, P7, C12, C19, C4, O3, C10, C2, N1

---

20
C8H9ClFN
H -2.048 0.253 -0.864
H -1.858 1.550 -1.828
C 1.181 -1.860 -0.909
H 1.488 -2.423 -1.777
C 1.071 -2.492 0.321
N -2.165 1.257 -0.910
Cl 1.419 -4.182 0.444
F 0.578 2.193 -1.182
C -1.372 1.912 0.111
H -1.542 2.987 0.048
H 0.635 2.239 0.818
H 0.112 0.116 2.232
C 0.501 0.219 0.119
H 0.614 -2.299 2.405
C 0.687 -1.790 1.457
H -1.716 1.586 1.094
C 0.132 1.673 0.031
C 0.406 -0.435 1.347
H 0.982 0.002 -1.955
C 0.893 -0.502 -1.004

Bonds of each atom but hydrogen, with their lengths:
C3: H4 1.079, C5 1.387, C20 1.391
C5: C3 1.387, Cl7 1.730, C15 1.390
N6: H1 1.012, H2 1.011, C9 1.449
Cl7: C5 1.730
F8: C17 1.393
C9: N6 1.449, H10 1.090, H16 1.091, C17 1.525
C13: C17 1.503, C18 1.395, C20 1.391
C15: C5 1.390, H14 1.078, C18 1.388
C17: F8 1.393, C9 1.525, H11 1.092, C13 1.503
C18: H12 1.083, C13 1.395, C15 1.388
C20: C3 1.391, C13 1.391, H19 1.080

Aromatic bonds: C3:C5, C3:C20, C5:C15, C13:C18, C13:C20, C15:C18

SMILES: NC[C@H](F)c1ccc(Cl)cc1

Atoms in the order of the SMILES: N6, C9, C17, F8, C13, C18, C15, C5, Cl7, C3, C20